## Electron affinities of radicals, calculated (isolated molecules, 298.15 K, ±0.02 eV)

radical: anion; electron affinity (eV)
[NH]CC1CCN(CO)C(=O)C1: [NH-]CC1CCN(CO)C(=O)C1; 1.177
COCC1C=C([NH])C1: COCC1C=C([NH-])C1; 1.425
O=C1CCC(Br)C[C]1C1CC1: O=C1CCC(Br)C[C-]1C1CC1; 1.840
C#CCC=CCOC([CH2])=O: C#CCC=CCOC([CH2-])=O; 1.887
NCC1[CH]C(=O)N(CO)CC1: NCC1[CH-]C(=O)N(CO)CC1; 1.898
CC([CH]C=O)CC(C)(C)C: CC([CH-]C=O)CC(C)(C)C; 1.907
O=C1[CH]CC(Br)CC1C1CC1: O=C1[CH-]CC(Br)CC1C1CC1; 2.033
CCCP[S]: CCCP[S-]; 2.127
[CH2]S(=O)(=O)C=C(C)O: [CH2-]S(=O)(=O)C=C(C)O; 2.381
NCC1CCN(C[O])C(=O)C1: NCC1CCN(C[O-])C(=O)C1; 2.482
[CH2]C(=O)Oc1cc(C=O)on1: [CH2-]C(=O)Oc1cc(C=O)on1; 2.708
[C]#CCC=CCOC(C)=O: [C-]#CCC=CCOC(C)=O; 3.076
CC([O])=CS(C)(=O)=O: CC([O-])=CS(C)(=O)=O; 3.171
N#Cc1ccc(C([NH])=O)s1: N#Cc1ccc(C([NH-])=O)s1; 3.684